Bond dissociation enthalpy by substituent, calculated (gas phase, 298.15 K, machine-learned potential, ±2 kJ/mol):

substituent: molecule, product, bond dissociation enthalpy (kJ/mol)
- aminomethyl: CC(=O)Oc1ccc(CN)o1, CC(=O)Oc1c[c]c(CN)o1 + [H], 500.7
- ethynyl: C#Cc1ccc(OC(C)=O)o1, C#Cc1[c]cc(OC(C)=O)o1 + [H], 503.5
- acetamido: CC(=O)Nc1ccc(OC(C)=O)o1, CC(=O)Nc1[c]cc(OC(C)=O)o1 + [H], 504.2
- methoxy: COc1ccc(OC(C)=O)o1, COc1[c]cc(OC(C)=O)o1 + [H], 505.5
- bromo: CC(=O)Oc1ccc(Br)o1, CC(=O)Oc1c[c]c(Br)o1 + [H], 506.1

- phenyl: CC(C)BCc1ccccc1, CC(C)B[CH]c1ccccc1 + [H], 342.6
- cyclobutyl: CC(C)BCC1CCC1, CC(C)B[CH]C1CCC1 + [H], 373.2
- carbamoyl: CC(C)BCC(N)=O, CC(C)B[CH]C(N)=O + [H], 387.3
- H: CBC(C)C, [CH2]BC(C)C + [H], 399.3
- silyl: CC(C)BC[SiH3], CC(C)B[CH][SiH3] + [H], 407.6

- 4-nitrophenyl: CC(c1ccccc1)c1ccc([N+](=O)[O-])cc1, CC(c1[c]cccc1)c1ccc([N+](=O)[O-])cc1 + [H], 468.0
- cyanomethyl: CC(CC#N)c1ccccc1, CC(CC#N)c1[c]cccc1 + [H], 468.2
- chloromethyl: CC(CCl)c1ccccc1, CC(CCl)c1[c]cccc1 + [H], 468.3
- acetoxy: CC(=O)OC(C)c1ccccc1, CC(=O)OC(C)c1[c]cccc1 + [H], 470.5
- methoxycarbonyl: COC(=O)C(C)c1ccccc1, COC(=O)C(C)c1[c]cccc1 + [H], 471.9